## Bond dissociation enthalpies (calculated, gas phase, 298.15 K, some bonds left out, machine-learned potential, ±1.8 kJ/mol)

### COC(C)=NCF

bond	radicals formed	bond dissociation enthalpy (kJ/mol)
C-O	[CH3] + CC([O])=NCF	311
C-O	C[O] + C[C]=NCF	407
C-C	CO[C]=NCF + [CH3]	404
C-N	COC(C)=[N] + [CH2]F	354
C-F	[CH2]N=C(C)OC + [F]	437
C-H	[CH2]OC(C)=NCF + [H]	416
C-H	[CH2]C(=NCF)OC + [H]	404
C-H	COC(C)=N[CH]F + [H]	370

### COC(C)=NCN

bond	radicals formed	bond dissociation enthalpy (kJ/mol)
C-O	[CH3] + CC([O])=NCN	300
C-O	C[O] + C[C]=NCN	401
C-N	COC(C)=[N] + [CH2]N	316
C-N	[CH2]N=C(C)OC + [NH2]	324
C-H	[CH2]OC(C)=NCN + [H]	415
C-H	[CH2]C(=NCN)OC + [H]	400
C-H	COC(C)=N[CH]N + [H]	344
N-H	COC(C)=NC[NH] + [H]	421

### COC(C)=NCO

bond	radicals formed	bond dissociation enthalpy (kJ/mol)
C-O	[CH3] + CC([O])=NCO	296
C-O	C[O] + C[C]=NCO	406
C-C	CO[C]=NCO + [CH3]	401
C-N	COC(C)=[N] + [CH2]O	335
C-O	[CH2]N=C(C)OC + [OH]	361
C-H	[CH2]C(=NCO)OC + [H]	401
C-H	COC(C)=N[CH]O + [H]	347
O-H	COC(C)=NC[O] + [H]	438

### COC(C)=NCP(C)C

bond	radicals formed	bond dissociation enthalpy (kJ/mol)
C-O	[CH3] + CC([O])=NCP(C)C	283
C-O	C[O] + C[C]=NCP(C)C	400
C-C	CO[C]=NCP(C)C + [CH3]	396
C-N	COC(C)=[N] + [CH2]P(C)C	313
C-P	[CH2]N=C(C)OC + C[P]C	259
C-P	COC(C)=NC[P]C + [CH3]	313
C-H	[CH2]OC(C)=NCP(C)C + [H]	414
C-H	[CH2]C(=NCP(C)C)OC + [H]	399
C-H	COC(C)=N[CH]P(C)C + [H]	361
C-H	[CH2]P(C)CN=C(C)OC + [H]	408